# Acidities (calculated, gas phase, 298.15 K, ±0.5 kcal/mol)

## Nc1cccc(C2CC2)c1

ion formed: atom; deprotonation enthalpy (kcal/mol)
- [NH-]c1cccc(C2CC2)c1: N; 366.8

## Nc1cccc(C=O)c1

- [NH-]c1cccc(C=O)c1: N; 358.0

## Nc1cccc(CO)c1

- [NH-]c1cccc(CO)c1: N; 363.0
- Nc1cccc(C[O-])c1: O; 370.0

## O=C(O)c1cccc(Br)c1

- O=C([O-])c1cccc(Br)c1: O; 334.7

## O=C(O)c1cccc(C(F)(F)F)c1

- O=C([O-])c1cccc(C(F)(F)F)c1: O; 333.1

## O=C(O)c1cccc(CO)c1

- O=C([O-])c1cccc(CO)c1: O; 337.3
- O=C(O)c1cccc(C[O-])c1: O; 363.6

## O=C(O)c1cccc(F)c1

- O=C([O-])c1cccc(F)c1: O; 336.2

## O=C(O)c1cccc(S)c1

- O=C(O)c1cccc([S-])c1: S; 333.8
- O=C([O-])c1cccc(S)c1: O; 336.7

## O=Cc1cccc(O)c1

- O=Cc1cccc([O-])c1: O; 340.0

## OCc1cccc(CO)c1

- [O-]Cc1cccc(CO)c1: O; 365.6